# Geometry, calculated (gas phase, Å, at the energy minimum)

31
C13H15N3
C 0.334 -3.067 1.545
N 2.084 4.459 -1.593
C 1.832 2.627 0.119
H 0.145 -3.127 -0.626
H 1.357 0.911 1.303
C -0.132 1.599 -1.676
H 1.636 5.440 -3.412
H 0.805 -3.923 2.025
C -1.779 -2.723 0.315
H -2.566 -3.424 0.592
H -0.294 -1.739 3.187
C -0.720 -2.409 2.439
C 1.464 4.627 -2.728
H 2.594 3.002 0.786
H -1.304 -3.166 2.966
C -0.416 -3.447 0.249
H -2.591 -1.427 1.889
N -0.550 -0.235 -0.193
N 0.539 3.652 -2.999
C 1.132 1.468 0.404
H -0.039 3.594 -3.816
H -2.048 -2.262 -0.632
C -0.968 -0.422 0.994
H -0.556 -4.524 0.174
H 1.122 -2.348 1.319
H -0.865 1.181 -2.350
C 1.537 3.296 -1.069
C 0.566 2.773 -1.939
H -0.831 0.340 1.771
C -1.634 -1.690 1.432
C 0.148 0.962 -0.474

Structure: C(=N\c1ccc2nc[nH]c2c1)/C1CCCC1

39
C11H19N7O2
H -1.076 1.283 -2.289
C 0.150 -1.482 0.615
H -2.695 -2.954 0.298
H -2.118 1.346 5.040
C 0.784 0.720 -0.479
N 0.644 2.610 5.415
C 1.546 0.847 -2.877
O 0.203 0.640 1.808
N -1.165 -2.498 -1.088
N -0.944 -2.219 1.266
H 1.828 0.603 -0.181
C -0.342 1.506 3.891
C 0.220 -2.140 -0.785
H 2.018 2.732 -3.813
H 0.712 -1.781 -2.832
H 0.559 1.788 -0.453
H -1.601 -1.569 1.673
C 0.930 -1.334 -1.859
H -1.303 -4.046 0.282
H -1.660 -1.638 -1.307
H -0.972 -0.067 -3.185
C -0.776 0.782 2.675
C -1.613 -3.004 0.201
H 2.007 -1.427 -1.703
N -1.171 1.666 4.932
H 0.756 -3.084 -0.659
N -0.823 0.303 -2.253
H 1.447 0.336 -3.839
C 0.595 0.157 -1.887
H 1.092 -1.621 1.152
N -0.539 2.359 5.880
N 0.801 2.090 4.172
C 1.322 2.340 -3.073
C -0.107 0.017 0.523
H -1.155 0.209 0.303
O -1.919 0.399 2.565
H 2.573 0.678 -2.542
H 1.477 2.899 -2.152
H 0.315 2.554 -3.435

Structure: CC[C@@]1(N)C[C@@H]2NCN[C@@H]2[C@@H](OC(=O)c2nnn[nH]2)C1

39
C11H19N7O2
H 0.980 -1.000 0.806
H -2.976 -2.734 1.415
H -2.378 -0.743 -0.691
H -0.643 0.894 -0.919
N 1.984 -0.652 -4.715
N -1.770 -1.334 2.368
O 0.088 -0.866 -1.704
H 1.249 4.033 0.379
H 1.803 0.020 2.837
H 0.672 2.841 2.479
H 2.073 2.132 1.698
C 0.766 0.014 0.467
C -1.181 1.011 1.771
C -1.909 -2.531 1.573
H 1.037 2.561 -0.560
C -1.956 -0.246 1.405
H -0.345 3.320 0.231
C -1.546 -0.831 0.015
N 1.501 -2.650 -5.154
C 0.821 -0.232 -2.593
C 0.992 2.275 1.599
N -1.210 -2.218 0.320
C 0.714 3.086 0.339
C -0.348 -0.090 -0.553
H -1.518 1.816 1.116
H -3.019 -0.000 1.371
H -1.444 1.310 2.789
C 1.200 -1.105 -3.728
C 0.348 0.881 1.676
N 2.166 -1.632 -5.602
H 1.663 0.423 0.001
O 1.179 0.923 -2.557
H 0.641 0.755 3.701
H 2.397 0.258 -4.826
H -1.444 -2.841 -0.442
N 0.885 -2.354 -3.983
N 0.801 0.171 2.887
H -0.815 -1.278 2.714
H -1.456 -3.387 2.068

Structure: CC[C@@]1(N)C[C@@H]2NCN[C@@H]2[C@H](OC(=O)c2nnn[nH]2)C1

22
C9H9ClO2S
H -0.931 -1.484 -0.806
H -2.275 0.394 0.149
C 0.585 -0.289 0.991
O -0.135 2.378 -1.352
C -0.161 0.893 0.463
H -1.929 1.821 -2.172
H -0.505 1.514 1.297
H -2.038 2.665 -0.610
S -0.135 -1.268 2.213
H 1.183 -3.213 2.866
C -1.488 1.920 -1.185
C 1.794 -0.798 0.605
Cl -2.519 -0.869 -2.418
C -1.109 -0.570 -1.364
H 2.423 -0.320 -0.129
C 1.182 -2.364 2.204
C 0.670 1.824 -0.416
C 2.136 -1.990 1.304
H 3.051 -2.538 1.147
O 1.835 2.076 -0.340
C -1.378 0.598 -0.433
H -0.258 -0.379 -2.015

Structure: O=C1OC[C@@H](CCl)[C@H]1c1cccs1

20
C7H11NO
H -0.830 0.832 1.543
H -2.370 0.563 2.412
C 0.253 -1.332 -0.090
H 2.325 0.386 -1.978
C -2.128 -0.673 0.692
C -1.561 0.092 1.863
H -0.906 1.206 -0.779
H 2.852 -0.402 -0.492
O -3.295 -1.001 0.657
H -1.691 -1.722 -1.098
C 2.120 0.298 -0.910
H 3.073 2.076 -0.550
C -1.189 -1.016 -0.439
C 0.755 -0.259 -0.720
H 2.117 1.592 0.671
H -0.764 0.229 -2.254
H -1.045 -0.609 2.521
H 0.700 -2.145 0.466
N 2.183 1.645 -0.337
C -0.597 0.241 -1.178

Structure: CC(=O)[C@@H]1C=C(CN)C1

24
C8H13NO2
C -0.252 1.525 1.392
H 1.902 -1.737 -1.602
C 0.272 1.287 -1.816
H -1.048 2.853 -1.516
H 0.903 -1.118 -2.930
H -1.472 -2.555 2.856
H 0.050 3.442 0.702
H -0.009 1.260 -2.865
O -0.602 -0.255 3.471
H -0.359 -2.388 -1.495
H 1.536 0.371 -0.342
H -0.667 -0.217 0.318
H 2.289 0.635 -1.907
C -0.340 2.185 -1.035
C 1.061 -1.085 -1.849
H -1.753 -2.134 1.146
O -0.116 -1.520 -1.170
C 1.358 0.336 -1.416
H -0.129 1.815 2.425
N -0.567 0.184 1.240
C -0.134 2.420 0.400
C -1.055 -2.073 1.979
C -0.729 -0.642 2.326
H -0.140 -2.587 1.688

Structure: CC(=O)N/C=C\C=C/CCO